Calculated forces (eV/Å, ±0.009) and positions (Å), distorted molecules. Atoms in the order of the SMILES, hydrogens last

**CC(=O)/C=C(\O)CN**

Energy above the relaxed shape: 1.006 eV

{"atoms": ["C", "C", "O", "C", "C", "O", "C", "N", "H", "H", "H", "H", "H", "H", "H", "H", "H"],
 "forces": [[-0.614, -3.522, 2.043], [2.714, -3.061, 1.463], [-2.73, 3.374, -1.488], [-6.154, 2.73, 0.151], [6.793, -0.748, -1.821], [-0.322, -0.163, 0.264], [-2.007, -0.395, 0.901], [1.171, 0.925, 3.371], [0.709, 1.8, -1.605], [-0.077, 0.298, -0.156], [-0.058, 0.801, 0.11], [0.832, -1.11, 0.783], [0.199, -0.053, -0.175], [0.001, 0.174, -0.285], [0.24, -0.335, -0.461], [0.22, -1.092, -2.097], [-0.916, 0.377, -0.997]],
 "positions": [[-2.672, -0.325, 1.213], [-1.268, -0.713, 0.89], [-0.625, -1.735, 1.451], [-0.568, 0.062, -0.084], [0.623, -0.164, -0.469], [1.376, -1.134, 0.049], [1.469, 0.65, -1.497], [2.644, 1.294, -1.006], [-3.057, -1.117, 2.014], [-3.293, -0.454, 0.334], [-2.734, 0.651, 1.63], [-1.148, 0.899, -0.591], [0.781, -1.574, 0.731], [0.797, 1.406, -1.886], [1.718, -0.029, -2.287], [2.404, 1.912, -0.146], [3.307, 0.632, -0.534]]}

**C=C[C@@H](C)C[C@@H](C=C)B(O)O**

Energy above the relaxed shape: 1.201 eV

{"atoms": ["C", "C", "C", "C", "C", "C", "C", "C", "B", "O", "O", "H", "H", "H", "H", "H", "H", "H", "H", "H", "H", "H", "H", "H", "H", "H"],
 "forces": [[-2.268, -1.013, -1.168], [1.761, -0.703, -1.127], [-4.119, 1.975, 2.378], [1.544, 1.768, 3.752], [2.855, -0.022, -0.499], [1.205, 2.239, -1.231], [-1.503, 2.092, 0.046], [-1.133, -0.541, -0.586], [0.504, 0.63, -0.35], [-1.316, 0.208, -2.098], [4.093, -0.654, 0.831], [0.269, -0.426, 0.291], [0.52, 1.627, 0.631], [0.358, -0.409, 0.407], [1.422, -0.922, -0.56], [-0.733, 0.201, -0.484], [-0.303, -1.568, -0.927], [0.341, -0.254, -1.362], [-0.317, 0.346, 0.066], [-0.69, -1.023, -0.126], [-0.789, -2.337, 0.039], [0.653, -1.068, 0.027], [0.181, -0.208, 0.034], [0.653, 0.032, 0.219], [0.634, -0.351, 2.185], [-3.823, 0.38, -0.384]],
 "positions": [[-1.64, -2.027, 1.109], [-0.491, -1.481, 1.419], [-0.105, -0.058, 1.399], [0.366, 0.29, 2.766], [0.852, 0.405, 0.404], [0.429, 0.181, -1.005], [-0.734, 1.0, -1.333], [-1.865, 0.6, -1.897], [1.544, 0.447, -2.133], [2.903, 0.413, -1.893], [1.17, 0.74, -3.416], [-2.475, -1.362, 0.834], [-1.833, -3.136, 0.941], [0.36, -2.133, 1.509], [-1.098, 0.553, 1.352], [1.331, -0.209, 3.062], [0.589, 1.413, 2.967], [-0.321, 0.088, 3.645], [1.778, -0.205, 0.562], [1.194, 1.469, 0.582], [0.219, -0.811, -1.214], [-0.756, 2.101, -1.109], [-2.045, -0.434, -2.16], [-2.723, 1.244, -2.128], [3.031, 0.297, -0.989], [0.283, 0.846, -3.515]]}

**CC(=O)[C@@H]1C(=O)N[C@@H]1Oc1ccccc1**

Energy above the relaxed shape: 2.468 eV

{"atoms": ["C", "C", "O", "C", "C", "O", "N", "C", "O", "C", "C", "C", "C", "C", "C", "H", "H", "H", "H", "H", "H", "H", "H", "H", "H", "H"],
 "forces": [[0.064, 0.052, 0.036], [-0.383, -0.733, -0.145], [0.039, 0.046, 0.004], [1.056, -3.105, -0.517], [-0.895, -1.451, -1.579], [-0.216, 0.119, 0.002], [0.858, -1.622, -3.834], [-5.341, 9.242, 7.299], [3.584, -0.742, -0.479], [-0.563, -0.294, 0.007], [-0.135, -0.107, -0.12], [0.056, 0.031, 0.014], [-0.017, -0.007, -0.044], [-0.044, 0.006, 0.007], [-0.025, -0.024, -0.164], [0.034, 0.015, 0.002], [-0.024, -0.001, 0.0], [0.067, -0.022, -0.017], [0.204, 0.724, 0.135], [0.216, -0.013, 0.27], [1.375, -2.164, -0.826], [0.057, 0.062, -0.022], [-0.005, -0.005, -0.013], [0.01, -0.004, 0.012], [-0.003, -0.007, -0.015], [0.029, 0.004, -0.009]],
 "positions": [[0.574, -2.685, -1.205], [-0.579, -2.119, -0.434], [-0.823, -2.419, 0.713], [-1.468, -1.109, -1.139], [-1.434, -1.043, -2.677], [-1.746, -1.775, -3.574], [-0.92, 0.229, -2.643], [-0.702, 0.116, -1.334], [0.417, 0.545, -0.755], [0.559, 1.025, 0.529], [-0.364, 0.777, 1.538], [-0.13, 1.297, 2.809], [1.012, 2.04, 3.073], [1.935, 2.264, 2.054], [1.712, 1.762, 0.781], [1.164, -3.331, -0.563], [0.197, -3.244, -2.062], [1.188, -1.871, -1.59], [-2.473, -1.166, -0.728], [-0.727, 0.9, -3.368], [-1.549, 1.117, -0.793], [-1.231, 0.156, 1.36], [-0.844, 1.102, 3.597], [1.186, 2.437, 4.062], [2.83, 2.838, 2.25], [2.41, 1.931, -0.025]]}

**Cc1ccc(CC(=S)OCCO)cc1**

Energy above the relaxed shape: 0.347 eV

{"atoms": ["C", "C", "C", "C", "C", "C", "C", "S", "O", "C", "C", "O", "C", "C", "H", "H", "H", "H", "H", "H", "H", "H", "H", "H", "H", "H", "H", "H"],
 "forces": [[-0.858, -0.291, 0.802], [-0.38, -2.396, -1.489], [0.46, 2.292, 1.71], [-0.631, -0.716, -1.82], [-0.506, 0.105, -1.648], [-1.426, -0.361, 1.062], [0.533, 0.551, -0.865], [0.229, -0.782, 0.31], [0.374, 0.102, -0.105], [-0.894, 0.628, 0.074], [-1.931, -0.366, 1.201], [0.726, -0.094, -0.488], [0.744, -0.859, 2.297], [-0.111, 1.273, -0.564], [1.061, 0.323, -0.233], [-0.196, 0.856, -0.105], [0.096, -0.073, 0.098], [0.074, -0.553, -0.01], [0.303, -0.141, 0.744], [0.19, 0.15, -0.051], [0.432, 0.443, -0.261], [0.258, -0.444, 0.032], [0.022, 0.068, 0.018], [1.73, -0.11, -0.371], [0.394, 0.463, -0.617], [-0.721, -0.1, 0.298], [0.017, 0.236, -0.245], [0.012, -0.202, 0.229]],
 "positions": [[-0.007, 2.535, 2.935], [-0.512, 1.501, 2.022], [-1.039, 1.79, 0.733], [-1.462, 0.846, -0.135], [-1.358, -0.509, 0.18], [-1.661, -1.59, -0.847], [-0.395, -2.025, -1.465], [0.372, -3.419, -1.222], [0.044, -1.036, -2.253], [1.426, -1.048, -2.721], [2.299, -0.493, -1.621], [1.935, 0.828, -1.245], [-0.855, -0.842, 1.387], [-0.437, 0.117, 2.323], [1.018, 2.741, 2.772], [-0.591, 3.419, 2.817], [-0.129, 2.222, 3.968], [-1.141, 2.856, 0.475], [-1.867, 1.133, -1.126], [-2.355, -1.227, -1.607], [-2.159, -2.449, -0.354], [1.685, -2.042, -3.033], [1.406, -0.383, -3.58], [3.275, -0.42, -1.979], [2.213, -1.181, -0.743], [1.074, 0.816, -0.852], [-0.774, -1.89, 1.685], [-0.021, -0.183, 3.267]]}

**N#CCCOC(=O)OC[N+](=O)[O-]**

Energy above the relaxed shape: 0.212 eV

{"atoms": ["N", "C", "C", "C", "O", "C", "O", "O", "C", "N", "O", "O", "H", "H", "H", "H", "H", "H"],
 "forces": [[-0.96, 1.238, 1.286], [1.568, -1.931, -2.0], [-0.761, 1.341, 0.391], [0.206, 1.28, 0.17], [0.469, -1.259, -1.252], [-0.081, 1.699, 0.215], [-0.153, -1.209, 0.366], [-0.08, -0.334, -0.123], [0.021, -0.285, 0.698], [1.194, 0.193, -2.648], [0.236, 0.198, 1.287], [-1.131, -0.345, 1.344], [0.091, -0.541, 0.359], [-0.463, -0.125, 0.127], [0.031, -0.21, 0.359], [0.048, 0.078, 0.025], [0.163, -0.613, -0.259], [-0.396, 0.823, -0.346]],
 "positions": [[1.38, -2.214, -3.97], [0.871, -1.5, -3.188], [0.362, -0.626, -2.182], [1.48, -0.038, -1.35], [0.956, 0.95, -0.369], [0.44, 0.355, 0.688], [0.424, -0.798, 0.946], [-0.044, 1.362, 1.476], [-0.772, 0.936, 2.567], [-2.167, 0.452, 2.17], [-2.418, 0.347, 0.959], [-2.881, 0.172, 3.077], [-0.18, 0.208, -2.672], [-0.296, -1.177, -1.531], [2.061, -0.795, -0.854], [2.136, 0.555, -1.977], [-0.942, 1.808, 3.219], [-0.315, 0.057, 3.084]]}

**CC(=O)NC[C@@](N)(C#N)CC#N**

Energy above the relaxed shape: 1.871 eV

{"atoms": ["C", "C", "O", "N", "C", "C", "N", "C", "N", "C", "C", "N", "H", "H", "H", "H", "H", "H", "H", "H", "H", "H"],
 "forces": [[0.004, -0.01, 0.012], [0.003, 0.003, 0.007], [0.011, -0.004, 0.0], [0.025, -0.029, -0.004], [0.049, 0.025, -0.066], [-0.055, 0.114, 0.04], [-0.001, -0.01, -0.024], [-0.087, -11.067, -5.621], [0.086, 10.985, 5.615], [0.034, -0.067, 0.024], [0.024, 0.037, -0.05], [-0.025, -0.034, 0.05], [0.008, 0.003, -0.006], [-0.018, 0.01, 0.0], [0.001, 0.003, -0.002], [-0.034, 0.022, 0.005], [0.003, -0.001, 0.008], [-0.019, 0.006, 0.004], [0.005, -0.005, -0.004], [-0.003, -0.017, 0.017], [-0.006, 0.038, 0.0], [0.0, 0.0, -0.002]],
 "positions": [[1.077, 3.093, 0.19], [1.174, 1.694, -0.359], [2.221, 1.074, -0.396], [-0.002, 1.153, -0.793], [-0.068, -0.192, -1.291], [-0.569, -1.196, -0.234], [-1.907, -0.801, 0.182], [-0.542, -2.538, -0.862], [-0.553, -3.773, -1.496], [0.364, -1.183, 0.986], [-0.133, -2.063, 2.041], [-0.587, -2.744, 2.858], [1.968, 3.641, -0.098], [0.191, 3.62, -0.156], [1.052, 3.039, 1.278], [-0.859, 1.643, -0.617], [-0.743, -0.237, -2.146], [0.929, -0.476, -1.62], [-2.561, -0.926, -0.582], [-2.231, -1.385, 0.944], [0.407, -0.168, 1.372], [1.37, -1.479, 0.694]]}

**C=CC[C@@H]1C[C@H]1/C=C\[N+](=O)[O-]**

Energy above the relaxed shape: 4.794 eV

{"atoms": ["C", "C", "C", "C", "C", "C", "C", "C", "N", "O", "O", "H", "H", "H", "H", "H", "H", "H", "H", "H", "H", "H"],
 "forces": [[-0.669, -0.074, -0.739], [6.201, -9.78, 15.329], [0.187, -0.078, -1.337], [-1.207, 3.673, 2.512], [0.753, -0.68, 3.912], [4.374, 3.104, -1.338], [2.527, -4.109, 7.277], [-1.627, 5.076, -3.673], [3.499, -11.473, 8.206], [-0.214, 4.202, -0.531], [-2.402, 7.518, -8.209], [0.721, 0.041, -0.507], [-0.835, 0.729, -0.545], [-5.25, 7.723, -11.081], [0.89, -0.358, -0.143], [-1.171, 1.153, -1.866], [-0.964, -1.11, -0.655], [-1.024, -2.255, -1.592], [1.346, 1.311, 0.179], [-3.309, -2.112, -3.163], [-1.317, -0.452, -1.704], [-0.508, -2.052, -0.333]],
 "positions": [[2.067, -2.619, -0.914], [0.9, -1.927, -0.92], [0.287, -1.906, 0.587], [0.341, -0.493, 1.013], [-0.848, 0.095, 1.918], [-0.829, 0.508, 0.583], [-0.4, 1.913, 0.177], [-0.568, 2.699, -0.781], [-1.492, 2.423, -1.932], [-1.778, 1.1, -2.009], [-1.568, 3.224, -2.675], [2.546, -2.736, -1.859], [2.532, -3.197, -0.084], [0.615, -1.461, -1.593], [-0.805, -2.149, 0.611], [0.881, -2.585, 1.346], [1.286, 0.064, 1.285], [-0.516, 0.922, 2.715], [-1.676, -0.653, 2.16], [-1.386, 0.065, -0.082], [0.314, 2.309, 1.023], [-0.222, 3.798, -0.771]]}

**CO[C@@](O)(CC(=O)O)CS(C)(=O)=O**

Energy above the relaxed shape: 1.009 eV

{"atoms": ["C", "O", "C", "O", "C", "C", "O", "O", "C", "S", "C", "O", "O", "H", "H", "H", "H", "H", "H", "H", "H", "H", "H", "H", "H"],
 "forces": [[-0.007, -0.046, -0.004], [0.059, 0.089, -0.005], [-0.313, 0.174, -0.025], [0.002, -0.068, 0.029], [-0.013, 0.011, 0.034], [-0.059, -0.044, -0.039], [0.053, 0.05, 0.022], [-0.002, -0.017, 0.01], [-2.394, 2.89, -0.147], [-0.281, 0.308, -0.048], [0.009, -0.014, 0.027], [0.07, -0.044, -0.025], [0.033, -0.031, 0.016], [0.001, 0.008, -0.004], [0.011, 0.014, 0.003], [-0.006, 0.013, 0.001], [0.002, 0.019, -0.015], [0.015, -0.023, -0.015], [0.017, 0.003, 0.0], [0.001, 0.0, -0.001], [2.955, -3.496, 0.122], [-0.145, 0.21, 0.042], [-0.023, 0.009, 0.013], [0.014, 0.002, 0.011], [0.002, -0.017, -0.001]],
 "positions": [[-0.318, -2.291, -0.114], [0.194, -0.962, -0.118], [-0.784, 0.059, -0.091], [-1.734, -0.09, -1.094], [-1.579, 0.033, 1.22], [-0.679, -0.046, 2.423], [0.099, 0.805, 2.765], [-0.834, -1.199, 3.102], [-0.007, 1.368, -0.231], [0.926, 1.536, -1.739], [2.417, 0.635, -1.485], [1.262, 2.921, -1.873], [0.182, 0.889, -2.794], [-0.738, -2.55, 0.858], [-1.071, -2.421, -0.888], [0.53, -2.938, -0.315], [-1.295, 0.115, -1.935], [-2.164, 0.949, 1.288], [-2.263, -0.811, 1.193], [-0.222, -1.158, 3.849], [-0.913, 2.456, -0.281], [0.673, 1.519, 0.605], [2.97, 0.73, -2.417], [2.966, 1.098, -0.67], [2.171, -0.397, -1.268]]}